# Computed proton affinities (gas phase, 298.15 K, ±2 kJ/mol)

## OB(O)c1csnn1

ion formed	atom	proton affinity (kJ/mol)
OB(O)c1csn[nH+]1	N	885
OB(O)c1cs[nH+]n1	N	845

## COC(O)C(=O)OC[N+](=O)[O-]

ion formed	atom	proton affinity (kJ/mol)
C[OH+]C(O)C(=O)OC[N+](=O)[O-]	O	802
COC(O)C(=[OH+])OC[N+](=O)[O-]	O	784
COC([OH2+])C(=O)OC[N+](=O)[O-]	O	771
COC(O)C(=O)[OH+]C[N+](=O)[O-]	O	713